Bond dissociation enthalpies of CC(C)(C)C1C=COC1 (computed, isolated molecules, 298.15 K, ±0.02 eV)

bond	radicals formed	bond dissociation enthalpy (eV)
C-C	tert-butyl radical (C[C](C)C) + [CH]1C=COC1	2.995
C-H	CC(C)(C)[C]1C=COC1 + hydrogen atom ([H])	3.551
C-C	methyl radical ([CH3]) + C[C](C)C1C=COC1	3.771
C-H	CC(C)(C)C1[CH]OC=C1 + hydrogen atom ([H])	4.052
C-H	[CH2]C(C)(C)C1C=COC1 + hydrogen atom ([H])	4.419
C-H	CC(C)(C)C1C=[C]OC1 + hydrogen atom ([H])	5.022
C-H	CC(C)(C)C1[C]=COC1 + hydrogen atom ([H])	5.110